## Computed bonds broken and formed (gas phase, 298.15 K, bond dissociation enthalpies in kJ/mol, ±2 kJ/mol)

CCc1nnc[nH]1 + CCl -> CC(C)c1nnc[nH]1 + Cl
Broken: C-H in CCc1nnc[nH]1 370.8, C-Cl in CCl 349.7
Formed: C-C in CC(C)c1nnc[nH]1 326.3, H-Cl in Cl 431.1
ΔH = 720.5 - 757.4 = -36.9 kJ/mol

CCc1nncc(C(=O)Nc2cnncn2)c1OC + [H][H] -> C + COc1c(C(=O)Nc2cnncn2)cnnc1C
Broken: C-C in CCc1nncc(C(=O)Nc2cnncn2)c1OC 333.2, H-H in [H][H] 435.4
Formed: C-H in C 438.0, C-H in COc1c(C(=O)Nc2cnncn2)cnnc1C 384.1
ΔH = 768.6 - 822.1 = -53.5 kJ/mol

CCc1nncc(NC(=O)c2ccncc2)c1Br + C -> Cc1nncc(NC(=O)c2ccncc2)c1Br + CC
Broken: C-C in CCc1nncc(NC(=O)c2ccncc2)c1Br 428.3, C-H in C 438.0
Formed: C-C in Cc1nncc(NC(=O)c2ccncc2)c1Br 433.4, C-H in CC 422.8
ΔH = 866.3 - 856.2 = 10.1 kJ/mol

CCc1nnno1 + C -> CC + Cc1nnno1
Broken: C-C in CCc1nnno1 346.9, C-H in C 438.0
Formed: C-C in CC 376.5, C-H in Cc1nnno1 398.6
ΔH = 784.9 - 775.1 = 9.8 kJ/mol

CCc1nnns1 + CCl -> CC + ClCc1nnns1
Broken: C-C in CCc1nnns1 336.2, C-Cl in CCl 349.7
Formed: C-C in CC 376.5, C-Cl in ClCc1nnns1 297.0
ΔH = 685.9 - 673.5 = 12.4 kJ/mol